## Enthalpies of isomers of C4H9NO2S, computed (isolated molecules, 298.15 K, ±0.008 eV)

| isomer | enthalpy above the lowest of these (eV) |
| --- | --- |
| C[S@](=O)/C=C/OCN | 0.000 |
| C[S@](=O)/C=C\OCN | 0.114 |